Geometry of CS[C@H]1C[C@@H](C(C)=O)CCC1=O, C9H14O2S (calculated, gas phase, Å, at the energy minimum):

26
CS[C@H]1C[C@@H](C(C)=O)CCC1=O
C -3.116 -0.307 -2.462
S -1.726 0.786 -2.121
C -0.929 -0.105 -0.777
C 0.394 0.598 -0.446
C 1.144 -0.113 0.687
C 2.459 0.594 0.983
C 3.434 0.750 -0.158
O 2.708 1.023 2.088
C 0.277 -0.222 1.931
C -1.041 -0.936 1.623
C -1.766 -0.245 0.491
O -2.897 0.169 0.594
H -3.601 0.083 -3.353
H -3.814 -0.305 -1.631
H -2.767 -1.318 -2.668
H -0.699 -1.122 -1.115
H 0.181 1.629 -0.147
H 0.998 0.641 -1.352
H 1.406 -1.119 0.333
H 4.419 0.976 0.239
H 3.114 1.577 -0.793
H 3.468 -0.145 -0.779
H 0.073 0.781 2.309
H 0.815 -0.745 2.720
H -1.700 -0.961 2.488
H -0.835 -1.966 1.316

Rotational constants (GHz): 1.465, 0.484, 0.388